**Electron affinities of radicals (computed, gas phase, 298.15 K, machine-learned potential, ±1.9 kJ/mol)**

| radical | anion | electron affinity (kJ/mol) |
| --- | --- | --- |
| [CH2]C(=O)c1cccc(C(=O)C[N+](=O)[O-])c1 | [CH2-]C(=O)c1cccc(C(=O)C[N+](=O)[O-])c1 | 258 |
| O=[N+]([O-])C1CCC([S])CC1 | O=[N+]([O-])C1CCC([S-])CC1 | 243 |
| CP(C)CCC[O] | CP(C)CCC[O-] | 201 |
| C=CCC1C(=O)[N]C(=O)C1Br | C=CCC1C(=O)[N-]C(=O)C1Br | 436 |
| C=CCC1[C](Br)C(=O)NC1=O | C=CCC1C(=O)NC(=O)[C-]1Br | 235 |
| [O]C(=O)CCB(O)O | O=C([O-])CCB(O)O | 393 |
| O=C(O)[CH]CB(O)O | O=C(O)[CH-]CB(O)O | 200 |
| [O]B(O)CCC(=O)O | O=C(O)CCB([O-])O | 306 |
| [O]CCn1cnc(O)c1 | [O-]CCn1cnc(O)c1 | 245 |
| [O]c1cn(CCO)cn1 | [O-]c1cn(CCO)cn1 | 180 |
| O=C1C=C[N]C(=O)N1 | O=c1cc[n-]c(=O)[nH]1 | 336 |
| O=C1C=CNC(=O)[N]1 | O=c1cc[nH]c(=O)[n-]1 | 376 |
| [C]#CC=CN | [C-]#CC=CN | 238 |
| C#CC=C[NH] | C#CC=C[NH-] | 163 |